**Computed bond strengths (isolated molecules, 298.15 K, machine-learned potential, ±2 kJ/mol)**

**COC(=O)c1ncccc1CO**

bond: radicals formed, bond dissociation enthalpy (kJ/mol)
C-H: COC(=O)c1nc[c]cc1CO + hydrogen atom ([H]), 474
C-H: COC(=O)c1ncc[c]c1CO + hydrogen atom ([H]), 471
C-H: COC(=O)c1n[c]ccc1CO + hydrogen atom ([H]), 451
O-H: COC(=O)c1ncccc1C[O] + hydrogen atom ([H]), 446
C-C: COC(=O)c1[c]cccn1 + [CH2]O, 429
C-O: methoxy radical (C[O]) + O=[C]c1ncccc1CO, 423
C-C: CO[C]=O + OCc1[c]nccc1, 423
C-H: [CH2]OC(=O)c1ncccc1CO + hydrogen atom ([H]), 416
C-O: methyl radical ([CH3]) + [O]C(=O)c1ncccc1CO, 370
C-O: [CH2]c1cccnc1C(=O)OC + hydroxyl radical ([OH]), 355
C-H: COC(=O)c1ncccc1[CH]O + hydrogen atom ([H]), 334

**COC(=O)c1ncccc1Cc1ccccc1**

C-H: COC(=O)c1nc[c]cc1Cc1ccccc1 + hydrogen atom ([H]), 473
C-H: COC(=O)c1ncccc1Cc1cc[c]cc1 + hydrogen atom ([H]), 472
C-H: COC(=O)c1ncccc1Cc1[c]cccc1 + hydrogen atom ([H]), 471
C-H: COC(=O)c1ncccc1Cc1c[c]ccc1 + hydrogen atom ([H]), 471
C-H: COC(=O)c1ncc[c]c1Cc1ccccc1 + hydrogen atom ([H]), 470
C-H: COC(=O)c1n[c]ccc1Cc1ccccc1 + hydrogen atom ([H]), 452
C-O: methoxy radical (C[O]) + O=[C]c1ncccc1Cc1ccccc1, 418
C-H: [CH2]OC(=O)c1ncccc1Cc1ccccc1 + hydrogen atom ([H]), 417
C-C: CO[C]=O + [c]1ncccc1Cc1ccccc1, 413
C-C: [CH2]c1cccnc1C(=O)OC + phenyl radical ([c]1ccccc1), 386
C-C: COC(=O)c1[c]cccn1 + benzyl radical ([CH2]c1ccccc1), 385
C-O: methyl radical ([CH3]) + [O]C(=O)c1ncccc1Cc1ccccc1, 364
C-H: COC(=O)c1ncccc1[CH]c1ccccc1 + hydrogen atom ([H]), 356

**COC(=O)c1ncccc1Cl**

C-H: COC(=O)c1ncc[c]c1Cl + hydrogen atom ([H]), 477
C-H: COC(=O)c1nc[c]cc1Cl + hydrogen atom ([H]), 474
C-H: COC(=O)c1n[c]ccc1Cl + hydrogen atom ([H]), 453
C-H: [CH2]OC(=O)c1ncccc1Cl + hydrogen atom ([H]), 415
C-O: methoxy radical (C[O]) + O=[C]c1ncccc1Cl, 411
C-C: CO[C]=O + Clc1[c]nccc1, 404
C-Cl: COC(=O)c1[c]cccn1 + chlorine atom ([Cl]), 390
C-O: methyl radical ([CH3]) + [O]C(=O)c1ncccc1Cl, 362